**Calculated isomers of C10H16OS (gas phase, 298.15 K, ±2 kJ/mol)**

isomer	relative enthalpy (kJ/mol)
C=C(C)CC(=S)OCC1CCC1	67
C1C[C@H]2C[C@@H]3CC[C@@H]3S[C@H]2CO1	0